**Geometry (computed, gas phase, Å, at the energy minimum)**

22
C5H12BNO3
H 0.458 -2.769 0.297
H -1.890 -1.369 2.143
H -2.257 -1.331 -2.019
O -0.220 -2.493 0.912
O -1.435 -0.655 1.694
C 2.549 1.341 0.683
B -0.455 -1.142 0.866
H 1.796 -0.153 1.929
H -0.327 -0.108 -2.485
H 0.378 1.723 -1.020
H 3.124 1.910 1.437
C -0.288 0.954 -0.627
H 1.168 -0.607 -0.539
H -1.624 1.072 -2.315
C 0.501 -0.095 0.162
H -2.629 -0.428 -0.715
N -1.860 -0.788 -1.266
O 2.895 1.350 -0.474
C 1.374 0.574 1.224
H 0.783 1.256 1.844
C -1.044 0.314 -1.778
H -0.997 1.445 0.046
SMILES: NCC[C@@H](CC=O)B(O)O

20
C5H12NPS
C -0.445 -1.906 -1.136
C 0.110 0.064 0.790
C 0.989 2.172 0.705
H 3.055 0.666 -0.794
H 2.154 0.465 1.309
H 1.663 2.848 1.223
S -0.421 1.570 1.708
H -0.493 -2.573 -0.273
N 2.097 0.344 -0.751
H 0.151 -0.835 1.408
H 0.633 2.619 -0.222
H -2.386 -1.352 0.933
C -2.525 -0.579 0.174
H 0.574 -1.889 -1.517
P -0.957 -0.196 -0.697
H -1.104 -2.288 -1.914
H -2.910 0.323 0.645
C 1.475 0.725 0.498
H 1.601 0.748 -1.536
H -3.260 -0.926 -0.552
SMILES: CP(C)[C@@H]1SC[C@@H]1N